**Enthalpies of isomers, calculated (isolated molecules, 298.15 K)**

C15H16N2 (±0.3 kcal/mol):

isomer: relative enthalpy (kcal/mol)
Nc1ccc(/C=N/CCc2ccccc2)cc1: 0.0
Nc1ccc(/C=N\CCc2ccccc2)cc1: 5.8

C12H12O3 (±0.7 kcal/mol):

COC(=O)c1cccc(/C=C/CC=O)c1: 0.0
O=C(/C=C(\O)c1ccccc1)C[C@@H]1CO1: 16.2
C#C[C@@H](O)C(=O)OCCc1ccccc1: 29.6
COC(=O)C=C=CCOc1ccccc1: 32.9